# Calculated geometry (isolated molecules, Å, at the energy minimum)

## NCC/C=N/CCc1ccccc1, C11H16N2

Rotational constants (GHz): 1.348, 0.470, 0.401

29
NCC/C=N/CCc1ccccc1
N 3.7161 1.3311 0.1658
C 2.4338 2.0199 0.0470
C 1.6708 1.5131 -1.1623
C 1.2094 0.0938 -1.0534
N 1.4525 -0.6344 -0.0431
C 0.8636 -1.9593 -0.0311
C -0.2605 -2.0144 1.0093
C -1.4040 -1.1120 0.6384
C -1.4662 0.1980 1.1131
C -2.4905 1.0517 0.7169
C -3.4686 0.6062 -0.1657
C -3.4169 -0.6980 -0.6463
C -2.3912 -1.5474 -0.2460
H 3.5362 0.3745 0.4443
H 4.2706 1.7540 0.8976
H 2.6309 3.0833 -0.0886
H 1.7993 1.9110 0.9339
H 0.7830 2.1298 -1.3332
H 2.2933 1.6089 -2.0559
H 0.6225 -0.2922 -1.8965
H 1.6375 -2.6777 0.2400
H 0.4628 -2.2353 -1.0150
H 0.1478 -1.7237 1.9776
H -0.6087 -3.0454 1.0891
H -0.7006 0.5497 1.7923
H -2.5244 2.0633 1.0971
H -4.2655 1.2678 -0.4739
H -4.1759 -1.0539 -1.3287
H -2.3570 -2.5624 -0.6226

## NCC/C=N\CCc1ccccc1, C11H16N2

Rotational constants (GHz): 0.956, 0.742, 0.522

29
NCC/C=N\CCc1ccccc1
N 1.8896 -1.5115 0.6885
C 1.1919 -1.6411 1.9607
C -0.0442 -0.7540 2.1124
C 0.3384 0.7033 2.0742
N -0.2981 1.7094 1.6282
C -1.6154 1.5373 1.0429
C -1.5651 1.8736 -0.4493
C -0.7345 0.8928 -1.2315
C -1.2539 -0.3554 -1.5802
C -0.4862 -1.2795 -2.2808
C 0.8195 -0.9657 -2.6472
C 1.3482 0.2737 -2.3042
C 0.5769 1.1925 -1.5985
H 1.2509 -1.6819 -0.0794
H 2.2151 -0.5610 0.5613
H 1.9014 -1.4173 2.7600
H 0.9019 -2.6842 2.0859
H -0.7559 -0.9954 1.3240
H -0.5313 -0.9648 3.0704
H 1.3181 0.9242 2.5038
H -2.2778 2.2478 1.5388
H -2.0376 0.5383 1.1822
H -2.5858 1.8808 -0.8355
H -1.1578 2.8783 -0.5634
H -2.2735 -0.6008 -1.3081
H -0.9082 -2.2384 -2.5483
H 1.4186 -1.6805 -3.1931
H 2.3617 0.5252 -2.5849
H 0.9929 2.1543 -1.3289

## N#Cc1ccc(C2=CC(=O)C=CC2=O)cc1, C13H7NO2

Rotational constants (GHz): 1.488, 0.263, 0.230

23
N#Cc1ccc(C2=CC(=O)C=CC2=O)cc1
N 4.0011 -1.8135 -3.8916
C 3.2126 -1.4589 -3.1210
C 2.2361 -1.0187 -2.1668
C 0.9459 -0.6982 -2.5902
C 0.0098 -0.2682 -1.6633
C 0.3430 -0.1493 -0.3108
C -0.6890 0.2789 0.6534
C -1.9580 -0.1682 0.5754
C -3.0173 0.2674 1.5041
O -4.1583 -0.1481 1.3939
C -2.6472 1.2186 2.5700
C -1.3911 1.6690 2.6739
C -0.3296 1.2496 1.7337
O 0.7957 1.7015 1.8424
C 1.6421 -0.4629 0.1001
C 2.5813 -0.9025 -0.8195
H 0.6877 -0.7786 -3.6357
H -0.9841 -0.0006 -1.9941
H -2.2623 -0.8883 -0.1731
H -3.4369 1.5208 3.2434
H -1.0814 2.3679 3.4382
H 1.9177 -0.3654 1.1381
H 3.5826 -1.1522 -0.5008